Computed effects of one substituent (gas phase, 298.15 K, machine-learned potential, ±2 kJ/mol)

**Bond dissociation enthalpy**

substituent	molecule	product	bond dissociation enthalpy (kJ/mol)
2-thienyl	N#CCN(C(=O)O)c1cccs1	N#CC[N]c1cccs1 + O=[C]O	317.7
propynyl	CC#CN(CC#N)C(=O)O	CC#C[N]CC#N + O=[C]O	330.8
4-chlorophenyl	N#CCN(C(=O)O)c1ccc(Cl)cc1	N#CC[N]c1ccc(Cl)cc1 + O=[C]O	351.0
phenyl	N#CCN(C(=O)O)c1ccccc1	N#CC[N]c1ccccc1 + O=[C]O	353.9
cyanomethyl	N#CCN(CC#N)C(=O)O	N#CC[N]CC#N + O=[C]O	405.0
propargyl	C#CCN(CC#N)C(=O)O	C#CC[N]CC#N + O=[C]O	405.9
H	N#CCNC(=O)O	N#CC[NH] + O=[C]O	422.1
methoxycarbonyl	COC(=O)N(CC#N)C(=O)O	COC(=O)[N]CC#N + O=[C]O	429.7
trimethylsilyl	C[Si](C)(C)N(CC#N)C(=O)O	C[Si](C)(C)[N]CC#N + O=[C]O	441.3
dihydroxyboryl	N#CCN(B(O)O)C(=O)O	N#CC[N]B(O)O + O=[C]O	468.5

**Deprotonation enthalpy**

substituent	molecule	product	deprotonation enthalpy (kJ/mol)
carboxy	CC(C)(C)CC(=O)NCC(=O)O	CC(C)(C)CC(=O)[N-]CC(=O)O	1411.5
nitro	CC(C)(C)CC(=O)NC[N+](=O)[O-]	CC(C)(C)CC(=O)[N-]C[N+](=O)[O-]	1432.5
trifluoromethyl	CC(C)(C)CC(=O)NCC(F)(F)F	CC(C)(C)CC(=O)[N-]CC(F)(F)F	1450.2
formyl	CC(C)(C)CC(=O)NCC=O	CC(C)(C)CC(=O)[N-]CC=O	1463.4
ethynyl	C#CCNC(=O)CC(C)(C)C	C#CC[N-]C(=O)CC(C)(C)C	1473.6
phenyl	CC(C)(C)CC(=O)NCc1ccccc1	CC(C)(C)CC(=O)[N-]Cc1ccccc1	1480.9
methoxy	COCNC(=O)CC(C)(C)C	COC[N-]C(=O)CC(C)(C)C	1484.9
amino	CC(C)(C)CC(=O)NCN	CC(C)(C)CC(=O)[N-]CN	1485.1
isopropenyl	C=C(C)CNC(=O)CC(C)(C)C	C=C(C)C[N-]C(=O)CC(C)(C)C	1487.0
4-aminophenyl	CC(C)(C)CC(=O)NCc1ccc(N)cc1	CC(C)(C)CC(=O)[N-]Cc1ccc(N)cc1	1488.3
cyclopropyl	CC(C)(C)CC(=O)NCC1CC1	CC(C)(C)CC(=O)[N-]CC1CC1	1492.3
H	CNC(=O)CC(C)(C)C	C[N-]C(=O)CC(C)(C)C	1502.4

substituent	molecule	product	deprotonation enthalpy (kJ/mol)
methylsulfonyl	CN(C)C1CCN(S(C)(=O)=O)C(=O)C1	CN(C)C1[CH-]C(=O)N(S(C)(=O)=O)CC1	1477.9
acetyl	CC(=O)N1CCC(N(C)C)CC1=O	CC(=O)N1CCC(N(C)C)[CH-]C1=O	1488.8
trifluoromethyl	CN(C)C1CCN(C(F)(F)F)C(=O)C1	CN(C)C1[CH-]C(=O)N(C(F)(F)F)CC1	1497.3
acetoxy	CC(=O)ON1CCC(N(C)C)CC1=O	CC(=O)ON1CCC(N(C)C)[CH-]C1=O	1500.3
fluoro	CN(C)C1CCN(F)C(=O)C1	CN(C)C1[CH-]C(=O)N(F)CC1	1509.0
hydroxymethyl	CN(C)C1CCN(CO)C(=O)C1	CN(C)C1[CH-]C(=O)N(CO)CC1	1520.7
methylthio	CSN1CCC(N(C)C)CC1=O	CSN1CCC(N(C)C)[CH-]C1=O	1526.5
aminomethyl	CN(C)C1CCN(CN)C(=O)C1	CN(C)C1[CH-]C(=O)N(CN)CC1	1537.2
amino	CN(C)C1CCN(N)C(=O)C1	CN(C)C1[CH-]C(=O)N(N)CC1	1538.6
cyclopropyl	CN(C)C1CCN(C2CC2)C(=O)C1	CN(C)C1[CH-]C(=O)N(C2CC2)CC1	1550.4
isopropyl	CC(C)N1CCC(N(C)C)CC1=O	CC(C)N1CCC(N(C)C)[CH-]C1=O	1554.1
ethyl	CCN1CCC(N(C)C)CC1=O	CCN1CCC(N(C)C)[CH-]C1=O	1556.1